Binding of pairs of molecules, calculated (gas phase, best geometry found, against the relaxed molecules far apart, ±0.4 kJ/mol):

| pair | energy gained on contact (kJ/mol) |
| --- | --- |
| CC(C)(C)C[SiH3] with Cc1ccccc1 | 20 |
| CC(C)CCl with O=c1cc[nH]c(=O)[nH]1 | 33 |